Electron affinities of radicals, calculated (isolated molecules, 298.15 K, machine-learned potential, ±0.5 kcal/mol)

radical: anion | electron affinity (kcal/mol)
- CS(=O)(=O)c1ccc([CH]C#N)o1: CS(=O)(=O)c1ccc([CH-]C#N)o1 | 59.9
- [CH2]S(=O)(=O)c1ccc(CC#N)o1: [CH2-]S(=O)(=O)c1ccc(CC#N)o1 | 62.3